Computed conformers (gas phase, atoms numbered as in the SMILES, hydrogens last, ±0.004 eV)

C=CO[C@@H](C=O)/C=C\CC

conformer,shape,relative energy (eV)
1,C1-C2-O3-C4 0°; C2-O3-C4-C5 70°; O3-C4-C5-O6 -152°; O3-C4-C7-C8 159°; C7-C8-C9-C10 112°,0.000
2,C1-C2-O3-C4 2°; C2-O3-C4-C5 164°; O3-C4-C5-O6 -164°; O3-C4-C7-C8 152°; C7-C8-C9-C10 109°,0.028
3,C1-C2-O3-C4 2°; C2-O3-C4-C5 166°; O3-C4-C5-O6 -153°; O3-C4-C7-C8 160°; C7-C8-C9-C10 -125°,0.042
4,C1-C2-O3-C4 0°; C2-O3-C4-C5 69°; O3-C4-C5-O6 -147°; O3-C4-C7-C8 -38°; C7-C8-C9-C10 106°,0.080
5,C1-C2-O3-C4 4°; C2-O3-C4-C5 165°; O3-C4-C5-O6 -147°; O3-C4-C7-C8 -37°; C7-C8-C9-C10 111°,0.095

C=CO[C@@H](C=O)/C=C\[Si](C)(C)C

conformer,shape,relative energy (eV)
1,C1-C2-O3-C4 2°; C2-O3-C4-C5 165°; O3-C4-C5-O6 -168°; O3-C4-C7-C8 161°; C7-C8-Si9-C10 -20°,0.000
2,C1-C2-O3-C4 1°; C2-O3-C4-C5 69°; O3-C4-C5-O6 -153°; O3-C4-C7-C8 -14°; C7-C8-Si9-C10 71°,0.014
3,C1-C2-O3-C4 1°; C2-O3-C4-C5 70°; O3-C4-C5-O6 -147°; O3-C4-C7-C8 132°; C7-C8-Si9-C10 65°,0.017
4,C1-C2-O3-C4 1°; C2-O3-C4-C5 70°; O3-C4-C5-O6 -148°; O3-C4-C7-C8 139°; C7-C8-Si9-C10 -48°,0.018
5,C1-C2-O3-C4 -167°; C2-O3-C4-C5 71°; O3-C4-C5-O6 -148°; O3-C4-C7-C8 -11°; C7-C8-Si9-C10 -59°,0.085